Conformers (calculated, isolated molecules, atoms numbered as in the SMILES, hydrogens last, ±0.004 eV)

C#Cc1ccc([S@](C)=O)[nH]1:

| conformer | shape | ΔE (eV) |
| --- | --- | --- |
| 1 | C5-C6-S7-C8 -79° | 0.000 |
| 2 | C5-C6-S7-C8 41° | 0.142 |

CN(C)N1CCO[C@H](C2CC2)C1:

| conformer | shape | ΔE (eV) |
| --- | --- | --- |
| 1 | C1-N2-N4-C5 -152°; O7-C8-C9-C10 153°; N2 on N4 equatorial; C9 on C8 equatorial | 0.000 |
| 2 | C1-N2-N4-C5 -82°; O7-C8-C9-C10 152°; N2 on N4 equatorial; C9 on C8 equatorial | 0.002 |
| 3 | C1-N2-N4-C5 42°; O7-C8-C9-C10 -74°; N2 on N4 equatorial; C9 on C8 equatorial | 0.086 |
| 4 | C1-N2-N4-C5 -151°; O7-C8-C9-C10 -71°; N2 on N4 equatorial; C9 on C8 equatorial | 0.089 |
| 5 | C1-N2-N4-C5 -67°; O7-C8-C9-C10 81°; N2 on N4 equatorial; C9 on C8 equatorial | 0.151 |

O=N[C@H](Cc1ccco1)C1CC1:

| conformer | shape | ΔE (eV) |
| --- | --- | --- |
| 1 | O1-N2-C3-C4 -130°; N2-C3-C4-C5 69°; C3-C4-C5-C6 -105°; N2-C3-C10-C11 -150° | 0.000 |
| 2 | O1-N2-C3-C4 11°; N2-C3-C4-C5 174°; C3-C4-C5-C6 117°; N2-C3-C10-C11 -147° | 0.000 |
| 3 | O1-N2-C3-C4 18°; N2-C3-C4-C5 69°; C3-C4-C5-C6 -103°; N2-C3-C10-C11 -146° | 0.033 |
| 4 | O1-N2-C3-C4 119°; N2-C3-C4-C5 -73°; C3-C4-C5-C6 84°; N2-C3-C10-C11 -154° | 0.044 |
| 5 | O1-N2-C3-C4 -91°; N2-C3-C4-C5 -178°; C3-C4-C5-C6 113°; N2-C3-C10-C11 40° | 0.053 |

CC(C)(C)ON[C@H]1[C@H](C(=O)O)CCC[C@H]1Cl:

| conformer | shape | ΔE (eV) |
| --- | --- | --- |
| 1 | C1-C2-O5-N6 66°; C2-O5-N6-C7 117°; O5-N6-C7-C8 47°; C7-C8-C9-O10 -56°; C8-C9-O11-H29 178°; N6 on C7 equatorial; C9 on C8 equatorial; Cl16 on C15 axial | 0.000 |
| 2 | C1-C2-O5-N6 -62°; C2-O5-N6-C7 -153°; O5-N6-C7-C8 77°; C7-C8-C9-O10 -136°; C8-C9-O11-H29 178°; N6 on C7 axial; C9 on C8 axial; Cl16 on C15 equatorial | 0.076 |
| 3 | C1-C2-O5-N6 61°; C2-O5-N6-C7 151°; O5-N6-C7-C8 166°; C7-C8-C9-O10 146°; C8-C9-O11-H29 -176°; N6 on C7 equatorial; C9 on C8 equatorial; Cl16 on C15 axial | 0.121 |
| 4 | C1-C2-O5-N6 176°; C2-O5-N6-C7 -149°; O5-N6-C7-C8 63°; C7-C8-C9-O10 131°; C8-C9-O11-H29 -179°; N6 on C7 equatorial; C9 on C8 equatorial; Cl16 on C15 axial | 0.147 |